## Proton affinities of C=Cc1ccc(C#N)cn1 (computed, gas phase, 298.15 K, from a machine-learned potential, ±0.02 eV)

{"ion_formed": "C=Cc1ccc(C#N)c[nH+]1", "atom": "N", "proton_affinity_ev": 9.224}
{"ion_formed": "C=Cc1ccc(C#[NH+])cn1", "atom": "N", "proton_affinity_ev": 8.363}